Calculated positions (nm), a molecule relaxed and distorted. Atoms in the order of the SMILES, hydrogens last

C=C[C@H](N)C[C@H](C=C)C(F)(F)F

420.5 kJ/mol higher:
24
positions
C 0.0155 0.2925 0.0150
C -0.0669 0.1894 0.0639
C -0.1070 0.0834 -0.0156
N -0.2536 0.0662 -0.0239
C -0.0592 -0.0624 0.0512
C 0.0794 -0.0632 0.0247
C 0.1518 -0.0854 -0.1038
C 0.0900 -0.1259 -0.2085
C 0.1421 -0.1751 0.1369
F 0.2743 -0.1839 0.1191
F 0.0952 -0.2982 0.1006
F 0.1185 -0.1649 0.2528
H 0.0407 0.2863 -0.0932
H 0.0211 0.3544 0.0837
H -0.1156 0.1807 0.1692
H -0.0744 0.0745 -0.1233
H -0.2964 0.0490 0.0664
H -0.3018 0.1403 -0.0605
H -0.1057 -0.0669 0.1422
H -0.1146 -0.1459 -0.0298
H 0.1215 0.0177 0.0805
H 0.2589 -0.0858 -0.1004
H -0.0230 -0.1344 -0.2053
H 0.1227 -0.1504 -0.3067

Relaxed:
24
positions
C 0.0040 0.2879 0.0125
C -0.0693 0.1878 0.0611
C -0.1153 0.0698 -0.0196
N -0.2611 0.0589 -0.0278
C -0.0623 -0.0611 0.0386
C 0.0898 -0.0712 0.0351
C 0.1498 -0.0918 -0.1017
C 0.0821 -0.1217 -0.2124
C 0.1371 -0.1815 0.1276
F 0.2707 -0.1917 0.1283
F 0.0883 -0.3012 0.0933
F 0.0995 -0.1588 0.2544
H 0.0363 0.2880 -0.0909
H 0.0336 0.3716 0.0739
H -0.1006 0.1893 0.1652
H -0.0780 0.0816 -0.1214
H -0.2997 0.0407 0.0641
H -0.3004 0.1470 -0.0584
H -0.0959 -0.0683 0.1423
H -0.1074 -0.1444 -0.0151
H 0.1325 0.0201 0.0775
H 0.2574 -0.0820 -0.1071
H -0.0255 -0.1331 -0.2135
H 0.1339 -0.1357 -0.3061